Computed enthalpies of isomers (isolated molecules, 298.15 K):

C7H12F3N (±0.9 kJ/mol)

| isomer | enthalpy above the lowest of these (kJ/mol) |
| --- | --- |
| CC(C)C/C=N/CC(F)(F)F | 0 |
| CC(C)C/C=N\CC(F)(F)F | 13 |

C13H14O4 (±3 kJ/mol)

| isomer | enthalpy above the lowest of these (kJ/mol) |
| --- | --- |
| Cc1ccc(C(=O)CCC(=O)CC(=O)O)cc1 | 0 |
| C=C[C@@H](O/C=C\Oc1ccccc1)OC(C)=O | 233 |

C18H33NO3 (±1.3 kJ/mol)

| isomer | enthalpy above the lowest of these (kJ/mol) |
| --- | --- |
| CO[C@@H]1CCC[C@@H]2CC[C@@H](O[C@@H]3C[C@@H](C)[C@@H](NO)C3)CC[C@@H]21 | 0 |
| CO[C@@H]1CCC[C@@H]2CC[C@H](O[C@H]3C[C@@H](C)[C@@H](NO)C3)CC[C@@H]21 | 5 |
| CO[C@@H]1CCC[C@@H]2CC[C@@H](O[C@@H]3C[C@H](C)[C@H](NO)C3)CC[C@@H]21 | 10 |
| CO[C@@H]1CCC[C@H]2CC[C@@H](O[C@@H]3C[C@@H](C)[C@@H](NO)C3)CC[C@@H]21 | 21 |

C7H9NO3 (±0.9 kJ/mol)

| isomer | enthalpy above the lowest of these (kJ/mol) |
| --- | --- |
| C=C[C@@H]1C(=O)NC(=O)[C@H]1CO | 0 |
| C=C[C@@H]1C(=O)NC(=O)[C@@H]1CO | 8 |

C4H9FOSi (±0.7 kJ/mol)

| isomer | enthalpy above the lowest of these (kJ/mol) |
| --- | --- |
| FCCO/C=C/[SiH3] | 0 |
| FCCO/C=C\[SiH3] | 8 |

C14H20O (±1 kJ/mol)

| isomer | enthalpy above the lowest of these (kJ/mol) |
| --- | --- |
| C=C[C@H](C[C@H](C=C)C(C)C)c1ccco1 | 0 |
| C=C[C@@H](C[C@H](C=C)C(C)C)c1ccco1 | 2 |

C13H15N5O4S (±1.4 kJ/mol)

| isomer | enthalpy above the lowest of these (kJ/mol) |
| --- | --- |
| NN/C(=N/O)[C@@H]1C[C@](C#CC(=O)O)(Sc2cncnc2)CCO1 | 0 |
| NN/C(=N/O)[C@@H]1C[C@@](C#CC(=O)O)(Sc2cncnc2)CCO1 | 4 |
| NN/C(=N\O)[C@@H]1C[C@](C#CC(=O)O)(Sc2cncnc2)CCO1 | 12 |
| NN/C(=N\O)[C@@H]1C[C@@](C#CC(=O)O)(Sc2cncnc2)CCO1 | 15 |

C12H22O2Si (±3 kJ/mol)

| isomer | enthalpy above the lowest of these (kJ/mol) |
| --- | --- |
| C=C[C@@H](CC(=O)O)C[C@@H](C=C)[Si](C)(C)C | 0 |
| C=C[C@@H](C[C@H](C=C)[Si](C)(C)C)OC(C)=O | 21 |
| C=C[C@@H](OC/C=C/CC(C)=O)[Si](C)(C)C | 114 |